Geometry, calculated (gas phase, Å, at the energy minimum):

C[C@H](COc1ncn[nH]1)[C@]1(C(F)F)[C@H](C)O[C@@H](O)[C@H](Cl)[C@@H]1P(C)C, C14H23ClF2N3O3P

Rotational constants (GHz): 0.307, 0.173, 0.153

47
C[C@H](COc1ncn[nH]1)[C@]1(C(F)F)[C@H](C)O[C@@H](O)[C@H](Cl)[C@@H]1P(C)C
C -2.5799 -0.7095 -1.5025
C -1.6340 -0.3580 -0.3433
C -1.4972 1.1548 -0.3305
O -1.0056 1.5944 -1.6154
C -0.6465 2.8704 -1.6495
N -0.7449 3.7723 -0.7000
C -0.2201 4.8790 -1.3097
N 0.1825 4.7114 -2.5492
N -0.1064 3.3949 -2.7588
C -0.2908 -1.1458 -0.2727
C 0.3804 -1.1921 -1.6524
F 1.6184 -1.7709 -1.5709
F -0.3125 -1.9522 -2.5433
C -0.4891 -2.5997 0.2631
C -1.5320 -3.5077 -0.3588
O -0.8683 -2.5738 1.6481
C 0.0936 -2.0765 2.5261
O 1.2926 -2.8108 2.4928
C 0.4720 -0.6440 2.1760
Cl -0.8459 0.4122 2.7845
C 0.7982 -0.5428 0.6918
P 1.7266 1.0080 0.1283
C 1.5480 2.2342 1.4846
C 3.4157 0.4179 0.5473
H -2.1979 -0.3494 -2.4534
H -3.5339 -0.2133 -1.3208
H -2.7668 -1.7703 -1.6001
H -2.1476 -0.5979 0.5901
H -2.4759 1.6094 -0.1694
H -0.8349 1.5240 0.4420
H -0.1392 5.8313 -0.8164
H 0.1129 2.9449 -3.6271
H 0.5060 -0.2012 -2.0791
H 0.4861 -3.0848 0.1812
H -1.4141 -3.5930 -1.4332
H -2.5340 -3.1574 -0.1240
H -1.4171 -4.4940 0.0874
H -0.3691 -2.1218 3.5116
H 1.0944 -3.7076 2.7734
H 1.3486 -0.3671 2.7571
H 1.6115 -1.2706 0.6135
H 1.7114 1.8181 2.4786
H 2.3172 2.9845 1.2940
H 0.5852 2.7373 1.4486
H 4.1206 1.2345 0.3944
H 3.6899 -0.4004 -0.1166
H 3.4922 0.0791 1.5827

C[C@H](COc1ncn[nH]1)[C@@]1(C(F)F)[C@H](C)O[C@@H](O)[C@@H](Cl)[C@@H]1P(C)C, C14H23ClF2N3O3P

Rotational constants (GHz): 0.266, 0.188, 0.157

47
C[C@H](COc1ncn[nH]1)[C@@]1(C(F)F)[C@H](C)O[C@@H](O)[C@@H](Cl)[C@@H]1P(C)C
C 2.1746 1.7483 1.6762
C 1.4715 0.6671 0.8478
C 2.1126 0.6906 -0.5347
O 1.6167 -0.4078 -1.3262
C 1.6103 -0.2072 -2.6400
N 2.3244 0.6395 -3.3435
C 1.8792 0.3885 -4.6126
N 0.9546 -0.5408 -4.7202
N 0.7935 -0.9262 -3.4229
C -0.0947 0.6839 0.8318
C -0.7056 1.2442 2.1162
F -0.2514 0.5825 3.2177
F -0.3995 2.5539 2.3170
C -0.6517 1.4990 -0.3653
C -0.3763 2.9900 -0.4331
O -2.0814 1.3893 -0.4216
C -2.5164 0.0961 -0.7331
O -1.9750 -0.3669 -1.9419
C -2.1062 -0.8551 0.3843
Cl -2.7131 -2.4783 -0.0705
C -0.6005 -0.8139 0.6582
P 0.0758 -1.9729 1.9914
C 0.2463 -3.5445 1.0562
C -1.3736 -2.3445 3.0546
H 1.9647 2.7561 1.3253
H 3.2512 1.5877 1.6142
H 1.8916 1.6908 2.7221
H 1.7486 -0.2836 1.3063
H 3.1910 0.5754 -0.4314
H 1.9288 1.6182 -1.0738
H 2.2581 0.9075 -5.4750
H 0.0527 -1.5450 -3.1443
H -1.7914 1.1735 2.1136
H -0.2543 1.0324 -1.2644
H 0.6745 3.2172 -0.2792
H -0.9570 3.5311 0.3065
H -0.6616 3.3419 -1.4229
H -3.6036 0.1578 -0.7914
H -2.3413 0.1670 -2.6516
H -2.6795 -0.5852 1.2692
H -0.1052 -1.1691 -0.2445
H 0.6829 -4.2767 1.7363
H 0.9567 -3.3894 0.2433
H -0.6817 -3.9379 0.6527
H -1.6475 -1.4584 3.6245
H -2.2370 -2.7218 2.5102
H -1.0546 -3.1044 3.7685

CC(C)(C)CCCCCF, C9H19F

Rotational constants (GHz): 2.747, 0.448, 0.442

29
CC(C)(C)CCCCCF
C -0.8685 -2.5330 0.8685
C -1.4205 -1.1890 0.3966
C -1.9908 -1.3374 -1.0127
C -2.5415 -0.7601 1.3413
C -0.3331 -0.1047 0.4310
C 0.8721 -0.3319 -0.4747
C 1.9694 0.7123 -0.2888
C 1.5515 2.1206 -0.6911
C 2.6896 3.1072 -0.6240
F 3.1357 3.2315 0.6885
H -0.4039 -2.4386 1.8516
H -0.1254 -2.9304 0.1778
H -1.6725 -3.2665 0.9457
H -1.2421 -1.7111 -1.7110
H -2.8253 -2.0402 -1.0130
H -2.3572 -0.3793 -1.3861
H -3.3436 -1.4997 1.3511
H -2.9670 0.1958 1.0315
H -2.1702 -0.6502 2.3615
H -0.8066 0.8479 0.1760
H 0.0189 -0.0062 1.4639
H 0.5569 -0.3347 -1.5214
H 1.2974 -1.3170 -0.2746
H 2.8395 0.4246 -0.8855
H 2.2957 0.7186 0.7531
H 0.7403 2.4826 -0.0582
H 1.1778 2.1163 -1.7198
H 2.3839 4.0987 -0.9560
H 3.5394 2.7738 -1.2212

N[C@H](C(=O)NCCF)c1ccco1, C8H11FN2O2

Rotational constants (GHz): 1.508, 0.426, 0.407

24
N[C@H](C(=O)NCCF)c1ccco1
N -0.3453 -2.1039 0.2120
C 0.6784 -1.0673 0.3722
C 0.0827 0.2082 0.9887
O 0.6947 1.2627 0.9811
N -1.1243 0.0456 1.5649
C -1.8203 1.1689 2.1459
C -2.5281 2.0014 1.1056
F -3.5331 1.2432 0.5152
C 1.4162 -0.7374 -0.8775
C 2.7203 -0.7813 -1.2410
C 2.7714 -0.3490 -2.6070
C 1.4935 -0.0810 -2.9624
O 0.6479 -0.3140 -1.9207
H 0.0975 -3.0077 0.1186
H -0.8517 -1.9412 -0.6506
H 1.4117 -1.4215 1.0978
H -1.5636 -0.8534 1.4576
H -1.0942 1.7994 2.6585
H -2.5410 0.7965 2.8714
H -1.8369 2.3100 0.3240
H -2.9941 2.8753 1.5594
H 3.5432 -1.0695 -0.6114
H 3.6398 -0.2496 -3.2327
H 1.0355 0.2656 -3.8695

FC(F)Nc1nnns1, C2H2F2N4S

Rotational constants (GHz): 3.215, 1.006, 0.878

11
FC(F)Nc1nnns1
F 1.4797 0.4372 -1.6596
C 0.5611 1.2498 -1.0739
F -0.5515 1.1524 -1.8319
N 0.2660 0.8671 0.2478
C -0.2481 -0.3723 0.5456
N -0.0778 -0.8948 1.7366
N -0.7150 -2.0835 1.8357
N -1.3368 -2.4826 0.8003
S -1.2033 -1.3609 -0.4602
H 0.9365 2.2681 -1.0976
H 0.8890 1.2196 0.9572

N/C=C/C(=O)CC(F)F, C5H7F2NO

Rotational constants (GHz): 4.214, 0.668, 0.646

16
N/C=C/C(=O)CC(F)F
N 2.2302 -0.9975 2.2966
C 1.1926 -0.3177 1.7566
C 0.8898 -0.2277 0.4431
C -0.2552 0.5721 0.0362
O -0.9718 1.1839 0.8152
C -0.5624 0.6449 -1.4521
C -2.0130 0.3321 -1.6982
F -2.3179 0.5375 -3.0082
F -2.2456 -0.9856 -1.4431
H 2.2638 -1.1425 3.2862
H 2.7696 -1.6233 1.7287
H 0.5688 0.2207 2.4592
H 1.4687 -0.7455 -0.3092
H 0.0478 -0.0371 -2.0414
H -0.3747 1.6659 -1.7847
H -2.6906 0.9198 -1.0848